## Calculated geometry (isolated molecules, Å, at the energy minimum)

25
C7H13NO4
C 0.98 0.00 -0.17
H -0.10 -1.69 1.03
C 1.22 -1.50 -0.31
N -0.97 -0.21 1.35
H -0.91 1.57 2.50
O 1.73 0.62 -3.73
C -2.42 -0.30 1.35
H 1.28 0.31 -4.52
H -0.59 1.46 0.11
C -0.48 0.37 0.10
C -0.51 0.55 2.51
H 0.57 0.60 2.53
H -1.09 -0.02 -0.71
H -0.85 0.05 3.42
O 2.02 -1.96 -1.08
H 2.63 0.56 -1.44
C 0.95 0.28 -2.69
O 0.52 -2.27 0.52
H -2.75 -0.92 0.52
H -2.76 -0.75 2.28
O -0.10 -0.28 -2.83
C 1.56 0.72 -1.38
H 1.39 1.80 -1.30
H 1.58 0.31 0.69
H -2.89 0.69 1.26
SMILES: CN(C)C[C@H](CC(=O)O)C(=O)O